Computed isomers (gas phase, 298.15 K)

**C4H9NO2 (±0.17 kcal/mol)**

| isomer | ΔH relative to the lowest isomer listed (kcal/mol) |
| --- | --- |
| C[C@@](N)(O)[C@@H]1CO1 | 0.0 |
| C[C@@](N)(O)[C@H]1CO1 | 0.3 |

**C16H25N3O3S (±1 kcal/mol)**

| isomer | ΔH relative to the lowest isomer listed (kcal/mol) |
| --- | --- |
| COC(=O)C[C@@H](c1csnn1)[C@@H]1[C@@H](N)[C@H](OC)C[C@H]2CC[C@]21C | 25.8 |
| OCCc1ccnc2c1[C@@H](NC[C@@H]1O[C@@H](S)CC[C@@H]1NO)CC2 | 29.3 |
| C[C@@H]1[C@@H](CC(=O)c2cnsn2)[C@@H]2NCC[C@@H]2[C@@H]1O[C@H](C)CCO | 1.3 |
| CN(c1ccccc1)[C@@]1(C)CO[C@@H]1S(=O)(=O)N[C@H]1CCCCN1 | 25.8 |
| CS(=O)(=O)[C@@H]1CCC[C@H]2CCN[C@]21NCCOc1ccccn1 | 0.0 |

**C4H5BN2O3 (±0.2 kcal/mol)**

| isomer | ΔH relative to the lowest isomer listed (kcal/mol) |
| --- | --- |
| N#CCC(=O)/N=C\B(O)O | 2.6 |
| N#CCC(=O)/N=C/B(O)O | 0.0 |

**C7H12N2O (±0.5 kcal/mol)**

| isomer | ΔH relative to the lowest isomer listed (kcal/mol) |
| --- | --- |
| CC(C)(C)CC(=O)C=[N+]=[N-] | 9.7 |
| CN(C)CC(=O)CCC#N | 0.0 |
| CC(=O)NCC#CCCN | 12.5 |
| CN(C)CC#CCC(N)=O | 17.8 |